# Heats of reaction, computed (gas phase, 298.15 K, from a machine-learned potential, ±0.03 eV)

| reaction | type | reaction enthalpy (eV) | ΔG (eV) |
| --- | --- | --- | --- |
| Nc1ccc(C(=O)CC(=O)O)cc1 + methane, C = acetic acid, CC(=O)O + CC(=O)c1ccc(N)cc1 | exchange of groups with methane | 0.046 | -0.094 |
| Nc1ccc(C(=O)CC(=O)O)cc1 + chlorine, ClCl = Nc1ccc(C(=O)C(Cl)C(=O)O)cc1 + hydrogen chloride, Cl | chlorination of a saturated carbon | -0.963 | -0.926 |
| Nc1ccc(C(=O)CC(=O)O)cc1 + hydrogen, [H][H] = Nc1ccc(C(O)CC(=O)O)cc1 | hydrogenation of the C=O bond | -0.566 | -0.198 |
| Nc1ccc(C(=O)CC(=O)O)cc1 + nitric acid, O[N+](=O)[O-] = Nc1ccc(C(=O)CC(=O)O)c([N+](=O)[O-])c1 + water, O | nitration of the aromatic ring with nitric acid | -0.980 | -0.896 |
| CC(C)C=C=CC1CCC1 + hydrogen chloride, Cl = CC(C)C(Cl)C=CC1CCC1 | addition of hydrogen chloride to the C=C bond | -1.073 | -0.578 |
| CC(C)C=C=CC1CCC1 + hydrogen, [H][H] = CC(C)CC=CC1CCC1 | hydrogenation of the C=C bond | -1.703 | -1.320 |
| CC(C)C=C=CC1CCC1 + methane, C = CC=C=CC1CCC1 + propane, CCC | exchange of groups with methane | 0.214 | 0.122 |
| CC(C)C=C=CC1CCC1 + bromine, BrBr = CC(C)C=C(Br)C(Br)C1CCC1 | addition of bromine to the C=C bond | -1.763 | -1.249 |
| CSc1cccc(C2CC2)n1 + chlorine, ClCl = CSc1nc(C2CC2)ccc1Cl + hydrogen chloride, Cl | chlorination of the aromatic ring | -1.236 | -1.203 |
| CSc1cccc(C2CC2)n1 + nitric acid, O[N+](=O)[O-] = CSc1ccc([N+](=O)[O-])c(C2CC2)n1 + water, O | nitration of the aromatic ring with nitric acid | -1.146 | -1.082 |
| CSc1cccc(C2CC2)n1 + hydrogen, [H][H] = CCCc1cccc(SC)n1 | opening of the three-membered ring with hydrogen | -1.484 | -1.149 |
| CSc1cccc(C2CC2)n1 + chlorine, ClCl = ClCSc1cccc(C2CC2)n1 + hydrogen chloride, Cl | chlorination of a saturated carbon | -1.160 | -1.116 |